## Enthalpies of isomers, computed (gas phase, 298.15 K)

### C9H9NO4 (±0.6 kcal/mol)

| isomer | enthalpy above the lowest of these (kcal/mol) |
| --- | --- |
| COCC(=O)c1ccc([N+](=O)[O-])cc1 | 87.0 |
| O=C(CCO)c1cccc([N+](=O)[O-])c1 | 72.1 |
| NC(=O)C(=O)/C=C/[C@@H](O)c1ccco1 | 31.2 |
| N#CCCOC(=O)OCc1ccco1 | 26.3 |
| COC(=O)c1cccc(C(=O)OC)n1 | 5.9 |
| CC(=O)Oc1ccc(OC(C)=O)nc1 | 0.0 |

### C13H17N5O (±0.3 kcal/mol)

| isomer | enthalpy above the lowest of these (kcal/mol) |
| --- | --- |
| C[C@@H](C#N)C[C@](C)(CCCO)c1cnnnc1C#N | 0.8 |
| C[C@@H](C#N)C[C@@](C)(CCCO)c1cnnnc1C#N | 0.0 |